Distorted molecules, calculated positions (Å), relaxed positions (Å), forces (eV/Å, ±0.009) and work on the way back, half of force times distance (eV). Atoms in the order of the SMILES, hydrogens last

C[S@@](=O)[C@H]1CC[C@H]([SiH3])CC1

Positions:
C1 1.38 3.40 0.63
S2 -0.35 2.84 0.40
O3 -0.71 3.53 -0.93
C4 0.07 1.09 -0.07
C5 0.44 0.31 1.07
C6 0.72 -1.16 0.76
C7 -0.64 -1.77 0.09
Si8 -0.35 -3.50 -0.49
C9 -0.96 -0.95 -1.15
C10 -1.20 0.56 -0.82
H11 1.95 3.10 -0.20
H12 1.70 2.81 1.61
H13 1.29 4.36 0.86
H14 0.89 1.23 -0.73
H15 1.29 0.71 1.58
H16 -0.44 0.38 1.83
H17 0.88 -1.64 1.71
H18 1.50 -1.34 0.18
H19 -1.47 -1.66 0.72
H20 0.80 -3.62 -1.31
H21 -0.04 -4.31 0.80
H22 -1.54 -4.07 -1.10
H23 -1.86 -1.31 -1.66
H24 -0.07 -1.01 -1.94
H25 -1.42 1.17 -1.61
H26 -1.93 0.60 -0.11

Relaxed positions:
C1 1.37 3.38 0.67
S2 -0.31 2.86 0.32
O3 -0.69 3.54 -0.95
C4 0.06 1.13 -0.10
C5 0.41 0.32 1.14
C6 0.62 -1.15 0.78
C7 -0.60 -1.75 0.06
Si8 -0.33 -3.54 -0.39
C9 -0.95 -0.90 -1.18
C10 -1.17 0.56 -0.81
H11 1.98 3.21 -0.21
H12 1.76 2.85 1.54
H13 1.31 4.45 0.89
H14 0.90 1.16 -0.80
H15 1.31 0.70 1.62
H16 -0.41 0.40 1.86
H17 0.84 -1.72 1.68
H18 1.49 -1.24 0.13
H19 -1.46 -1.71 0.75
H20 0.82 -3.65 -1.32
H21 -0.03 -4.34 0.81
H22 -1.52 -4.10 -1.06
H23 -1.84 -1.29 -1.67
H24 -0.13 -0.97 -1.90
H25 -1.39 1.16 -1.69
H26 -2.03 0.64 -0.14

Forces:
C1 -1.05 -5.63 3.08
S2 0.67 0.98 -2.40
O3 0.00 -0.96 1.70
C4 -2.12 1.76 -1.87
C5 -1.15 -1.62 2.97
C6 -6.15 0.38 2.45
C7 3.05 0.71 -1.35
Si8 -0.31 -0.90 2.80
C9 1.12 1.35 -1.94
C10 4.21 -2.10 0.82
H11 0.74 0.00 -1.15
H12 -0.23 1.26 -1.90
H13 0.05 4.16 0.58
H14 0.86 0.01 -1.11
H15 0.70 0.46 0.40
H16 1.42 -0.36 -1.01
H17 0.11 -0.40 0.27
H18 3.62 -0.53 -2.91
H19 -1.08 -0.08 1.42
H20 0.89 0.08 -0.89
H21 -0.24 0.36 -0.99
H22 -0.39 -0.19 -0.40
H23 0.12 -0.16 -0.01
H24 -1.66 0.03 1.50
H25 -0.52 1.24 -2.02
H26 -2.67 0.15 1.99

Work:
C1 0.12
S2 0.12
O3 -0.02
C4 0.07
C5 0.11
C6 0.33
C7 0.09
Si8 0.15
C9 0.07
C10 0.07
H11 0.02
H12 0.08
H13 0.20
H14 0.04
H15 0.01
H16 0.00
H17 0.01
H18 0.03
H19 0.02
H20 0.01
H21 -0.01
H22 -0.01
H23 0.00
H24 0.08
H25 0.07
H26 0.11

Sum of the work: 1.78 eV. Energy above the relaxed shape: 1.80 eV

COC(=O)CC(=O)OO[N+](=O)[O-]

Positions:
C1 -2.32 1.10 2.53
O2 -1.10 0.23 2.16
C3 -0.84 0.32 0.86
O4 -1.54 0.84 0.07
C5 0.19 -0.44 0.57
C6 0.58 -0.67 -0.89
O7 0.12 -1.64 -1.58
O8 1.40 0.20 -1.24
O9 1.34 0.23 -2.81
N10 2.48 -0.50 -3.18
O11 2.75 -0.60 -4.40
O12 3.07 -1.21 -2.26
H13 -2.19 2.16 2.39
H14 -3.02 0.69 2.03
H15 -2.33 1.01 3.67
H16 0.11 -1.52 0.93
H17 1.15 -0.16 1.09

Relaxed positions:
C1 -2.24 1.11 2.55
O2 -1.11 0.30 2.18
C3 -0.87 0.26 0.87
O4 -1.52 0.83 0.03
C5 0.33 -0.62 0.58
C6 0.53 -0.75 -0.91
O7 0.15 -1.62 -1.62
O8 1.28 0.34 -1.33
O9 1.40 0.34 -2.73
N10 2.51 -0.58 -3.11
O11 2.64 -0.58 -4.29
O12 3.08 -1.13 -2.22
H13 -2.08 2.13 2.24
H14 -3.14 0.72 2.08
H15 -2.31 1.03 3.63
H16 0.16 -1.61 0.99
H17 1.20 -0.18 1.05

Forces:
C1 6.41 1.36 5.28
O2 -1.67 2.42 1.57
C3 -4.95 2.00 2.31
O4 -1.65 2.02 -1.79
C5 9.45 -6.83 -1.19
C6 -5.78 -6.95 -0.45
O7 1.77 3.82 2.47
O8 2.21 3.91 -3.46
O9 1.09 0.28 1.12
N10 3.46 -4.97 -0.19
O11 -1.54 1.50 3.19
O12 -1.95 2.96 -2.83
H13 0.35 -0.22 -0.82
H14 -5.25 -2.35 -2.93
H15 -0.41 -0.47 -1.78
H16 -0.48 1.32 -0.23
H17 -1.06 0.18 -0.25

Work:
C1 0.32
O2 0.11
C3 0.03
O4 0.01
C5 1.27
C6 0.43
O7 0.02
O8 0.30
O9 0.09
N10 0.24
O11 0.28
O12 0.05
H13 0.08
H14 0.21
H15 0.03
H16 -0.08
H17 -0.02

Sum of the work: 3.35 eV. Energy above the relaxed shape: 3.22 eV

O/C(=C/F)C[SiH3]

Positions:
O1 -1.51 -1.05 -0.38
C2 -0.73 0.04 -0.58
C3 -0.45 0.50 -1.79
F4 0.37 1.55 -1.96
C5 -0.17 0.62 0.68
Si6 1.20 -0.43 1.44
H7 -1.82 -1.42 -1.21
H8 -0.84 0.10 -2.74
H9 -1.01 0.71 1.42
H10 0.26 1.59 0.44
H11 0.74 -1.80 1.71
H12 1.71 0.20 2.64
H13 2.32 -0.52 0.46

Relaxed positions:
O1 -1.51 -1.06 -0.37
C2 -0.72 0.03 -0.59
C3 -0.46 0.48 -1.82
F4 0.34 1.56 -2.00
C5 -0.17 0.61 0.66
Si6 1.20 -0.44 1.40
H7 -1.80 -1.42 -1.21
H8 -0.83 0.06 -2.74
H9 -0.98 0.71 1.39
H10 0.23 1.61 0.46
H11 0.71 -1.80 1.73
H12 1.69 0.20 2.64
H13 2.31 -0.55 0.44

Forces:
O1 -0.32 -0.30 0.40
C2 0.41 0.14 0.37
C3 -0.22 -0.20 -1.14
F4 0.08 0.21 0.02
C5 -0.40 -0.25 0.13
Si6 -0.08 -0.16 -0.83
H7 0.04 0.06 -0.14
H8 0.23 0.19 0.70
H9 0.60 0.16 -0.45
H10 -0.26 -0.03 0.24
H11 -0.06 -0.06 0.13
H12 0.09 0.21 0.48
H13 -0.11 0.03 0.08

Work:
O1 0.00
C2 0.00
C3 0.02
F4 0.00
C5 0.00
Si6 0.02
H7 0.00
H8 0.00
H9 0.02
H10 0.01
H11 0.00
H12 0.00
H13 0.00

Sum of the work: 0.06 eV. Energy above the relaxed shape: 0.06 eV

CC(=O)C/N=C\C=C\c1ccc(Cl)cc1

Positions:
C1 0.43 -3.41 2.88
C2 1.01 -2.62 1.74
O3 1.60 -1.58 1.91
C4 0.78 -3.18 0.34
N5 -0.65 -3.13 0.02
C6 -1.13 -2.00 -0.35
C7 -0.66 -0.73 -0.52
C8 -1.13 0.37 -0.87
C9 -0.59 1.73 -0.99
C10 0.68 2.08 -0.50
C11 1.16 3.37 -0.64
C12 0.38 4.33 -1.27
Cl13 0.98 5.94 -1.45
C14 -0.88 4.01 -1.76
C15 -1.36 2.71 -1.61
H16 -0.61 -3.68 2.65
H17 0.49 -2.85 3.80
H18 0.99 -4.35 2.98
H19 1.40 -2.62 -0.35
H20 1.08 -4.23 0.32
H21 -2.19 -2.00 -0.59
H22 0.59 -0.65 -0.18
H23 -2.17 0.26 -1.14
H24 1.29 1.35 0.01
H25 2.13 3.64 -0.25
H26 -1.48 4.77 -2.25
H27 -2.34 2.46 -1.99

Relaxed positions:
C1 0.43 -3.41 2.88
C2 1.01 -2.62 1.74
O3 1.60 -1.58 1.91
C4 0.78 -3.18 0.34
N5 -0.65 -3.13 0.02
C6 -1.13 -2.00 -0.35
C7 -0.45 -0.72 -0.47
C8 -1.13 0.37 -0.87
C9 -0.59 1.73 -0.99
C10 0.68 2.08 -0.50
C11 1.16 3.37 -0.64
C12 0.38 4.33 -1.27
Cl13 0.98 5.94 -1.45
C14 -0.88 4.01 -1.76
C15 -1.36 2.71 -1.61
H16 -0.61 -3.68 2.65
H17 0.49 -2.85 3.80
H18 0.99 -4.35 2.98
H19 1.40 -2.62 -0.35
H20 1.08 -4.23 0.32
H21 -2.19 -2.00 -0.59
H22 0.59 -0.65 -0.18
H23 -2.17 0.26 -1.14
H24 1.29 1.35 0.01
H25 2.13 3.64 -0.25
H26 -1.48 4.77 -2.25
H27 -2.34 2.46 -1.99

Forces:
C1 -0.03 -0.02 -0.01
C2 0.02 0.05 -0.01
O3 0.01 -0.03 0.03
C4 0.11 0.00 -0.02
N5 0.39 0.33 0.04
C6 -3.24 -2.28 -0.32
C7 10.98 -1.93 3.30
C8 -4.31 4.39 -2.05
C9 0.33 -0.09 0.10
C10 -0.01 -0.06 0.01
C11 -0.04 0.03 -0.02
C12 0.03 0.00 0.02
Cl13 -0.01 -0.01 0.00
C14 -0.01 -0.02 0.00
C15 -0.05 -0.08 -0.01
H16 0.01 0.00 0.00
H17 0.00 0.00 0.01
H18 0.00 0.00 0.00
H19 -0.01 0.01 0.03
H20 -0.02 0.01 0.00
H21 -0.41 -0.65 0.05
H22 -3.33 -0.25 -0.92
H23 -0.47 0.66 -0.24
H24 -0.02 -0.04 -0.01
H25 0.02 0.01 0.01
H26 0.01 -0.02 0.01
H27 0.03 0.00 0.01

Work:
C1 0.00
C2 0.00
O3 0.00
C4 0.00
N5 0.00
C6 0.00
C7 1.23
C8 0.00
C9 0.00
C10 0.00
C11 0.00
C12 0.00
Cl13 0.00
C14 0.00
C15 0.00
H16 0.00
H17 0.00
H18 0.00
H19 0.00
H20 0.00
H21 0.00
H22 0.00
H23 0.00
H24 0.00
H25 0.00
H26 0.00
H27 0.00

Sum of the work: 1.23 eV. Energy above the relaxed shape: 1.36 eV

CC(=O)COC(=O)/C=C/C#N

Positions:
C1 -1.09 2.19 2.35
C2 -0.82 1.49 1.01
O3 -0.24 2.02 0.12
C4 -1.33 0.13 0.99
O5 -1.03 -0.56 -0.26
C6 0.35 -0.83 -0.45
O7 1.10 -0.72 0.56
C8 0.65 -1.28 -1.70
C9 1.97 -1.69 -2.02
C10 2.33 -2.16 -3.32
N11 2.73 -2.49 -4.34
H12 -2.19 2.16 2.66
H13 -0.83 3.26 2.23
H14 -0.43 1.81 3.08
H15 -2.45 0.06 0.92
H16 -0.91 -0.45 1.82
H17 -0.19 -1.50 -2.45
H18 2.65 -1.59 -1.24

Relaxed positions:
C1 -1.10 2.21 2.34
C2 -0.85 1.53 1.03
O3 -0.29 2.05 0.10
C4 -1.36 0.10 0.94
O5 -0.99 -0.51 -0.29
C6 0.32 -0.81 -0.37
O7 1.10 -0.69 0.53
C8 0.65 -1.32 -1.73
C9 1.91 -1.65 -2.01
C10 2.30 -2.14 -3.29
N11 2.63 -2.54 -4.32
H12 -2.13 2.08 2.66
H13 -0.86 3.27 2.26
H14 -0.46 1.76 3.10
H15 -2.45 0.10 0.96
H16 -0.98 -0.48 1.79
H17 -0.15 -1.39 -2.45
H18 2.68 -1.55 -1.25

Forces:
C1 -1.61 2.05 -1.24
C2 -0.61 1.21 1.84
O3 0.66 0.43 -1.14
C4 -0.88 -2.93 -1.47
O5 2.10 0.01 -0.54
C6 -1.38 1.95 7.40
O7 -1.37 -0.31 -3.08
C8 2.28 -3.09 -5.62
C9 -4.32 1.05 -0.17
C10 -0.52 0.81 2.49
N11 0.62 -0.71 -2.02
H12 1.54 -0.39 -0.27
H13 -0.19 -0.82 -0.01
H14 0.54 -0.78 1.17
H15 0.84 0.46 0.77
H16 -0.41 0.28 -0.16
H17 1.28 0.74 1.23
H18 1.44 0.06 0.82

Work:
C1 0.03
C2 0.05
O3 0.00
C4 0.09
O5 0.05
C6 0.34
O7 0.04
C8 0.15
C9 0.15
C10 0.05
N11 -0.03
H12 0.06
H13 0.00
H14 0.02
H15 0.02
H16 0.01
H17 0.07
H18 0.02

Sum of the work: 1.13 eV. Energy above the relaxed shape: 1.08 eV